# Conformers, computed (gas phase, atoms numbered as in the SMILES, hydrogens last, ±0.4 kJ/mol)

## CC(=O)NCC#N

conformer  shape                                ΔE (kJ/mol)
1          C1-C2-N4-C5 172°; C2-N4-C5-C6 -104°  0.0
2          C1-C2-N4-C5 176°; C2-N4-C5-C6 171°   1.3
3          C1-C2-N4-C5 15°; C2-N4-C5-C6 73°     12.6

## CO[C@@H](CO)/C(=N/O)c1nnn[nH]1

conformer  shape                                                                                                                                                         ΔE (kJ/mol)
1          C1-O2-C3-C4 167°; O2-C3-C4-O5 63°; C3-C4-O5-H20 -179°; O2-C3-C6-N7 137°; C6-N7-O8-H21 2°; hydrogen bond O8-H···N10 1.77 Å; hydrogen bond N13-H···O5 2.28 Å    0.0
2          C1-O2-C3-C4 165°; O2-C3-C4-O5 62°; C3-C4-O5-H20 -52°; O2-C3-C6-N7 -16°; C6-N7-O8-H21 179°                                                                     4.8
3          C1-O2-C3-C4 71°; O2-C3-C4-O5 55°; C3-C4-O5-H20 170°; O2-C3-C6-N7 140°; C6-N7-O8-H21 1°; hydrogen bond O8-H···N10 1.77 Å                                       7.2
4          C1-O2-C3-C4 174°; O2-C3-C4-O5 72°; C3-C4-O5-H20 -42°; O2-C3-C6-N7 136°; C6-N7-O8-H21 -179°; hydrogen bond O5-H···N10 2.23 Å; hydrogen bond N13-H···O8 2.05 Å  9.5
5          C1-O2-C3-C4 84°; O2-C3-C4-O5 58°; C3-C4-O5-H20 -43°; O2-C3-C6-N7 -18°; C6-N7-O8-H21 -180°                                                                     13.1